**Reaction enthalpies from bond strengths (calculated, gas phase, 298.15 K, bond dissociation enthalpies in kcal/mol, ±0.5 kcal/mol)**

C#CC(C)CCSC + bromine (BrBr) -> C#CC(C)Br + CSCCBr: ΔH -4.2 kcal/mol
  broken: C-C in C#CC(C)CCSC 77.2, Br-Br in bromine (BrBr) 46.0
  formed: C-Br in C#CC(C)Br 57.0, C-Br in CSCCBr 70.4

C#CCCC(C)C#C + hydrogen fluoride (F) -> C#CC(C)CCF + acetylene (C#C): ΔH 14.9 kcal/mol
  broken: C-C in C#CCCC(C)C#C 125.2, F-H in hydrogen fluoride (F) 136.3
  formed: C-F in C#CC(C)CCF 113.4, C-H in acetylene (C#C) 133.2

C#CCCC(C)C1CC1 + hydrogen ([H][H]) -> acetylene (C#C) + CCC(C)C1CC1: ΔH -4.3 kcal/mol
  broken: C-C in C#CCCC(C)C1CC1 125.7, H-H in hydrogen ([H][H]) 104.1
  formed: C-H in acetylene (C#C) 133.2, C-H in CCC(C)C1CC1 100.9

C#CCCC(C)CC + hydrogen sulfide (S) -> CCS + C#CCCCC: ΔH 4.5 kcal/mol
  broken: C-C in C#CCCC(C)CC 86.7, S-H in hydrogen sulfide (S) 90.9
  formed: C-S in CCS 74.3, C-H in C#CCCCC 98.8

C#CCCC(C)CN + water (O) -> hydroxylamine (NO) + C#CCCC(C)C: ΔH 38.8 kcal/mol
  broken: N-C in C#CCCC(C)CN 85.5, O-H in water (O) 118.6
  formed: N-O in hydroxylamine (NO) 63.6, C-H in C#CCCC(C)C 101.7